**Computed conformers (isolated molecules, atoms numbered as in the SMILES, hydrogens last, ±0.4 kJ/mol)**

NC(=O)CCO[N+](=O)[O-]:

conformer	shape	energy above the lowest (kJ/mol)
1	H10-N1-C2-O3 168°; N1-C2-C4-C5 141°; C2-C4-C5-O6 -70°; C4-C5-O6-N7 176°; C5-O6-N7-O8 1°	0.00
2	H10-N1-C2-O3 3°; N1-C2-C4-C5 140°; C2-C4-C5-O6 -66°; C4-C5-O6-N7 -78°; C5-O6-N7-O8 -3°	0.05
3	H10-N1-C2-O3 2°; N1-C2-C4-C5 -161°; C2-C4-C5-O6 -170°; C4-C5-O6-N7 -77°; C5-O6-N7-O8 -2°	0.48
4	H10-N1-C2-O3 3°; N1-C2-C4-C5 -174°; C2-C4-C5-O6 -180°; C4-C5-O6-N7 180°; C5-O6-N7-O8 0°	1.74
5	H10-N1-C2-O3 -10°; N1-C2-C4-C5 -82°; C2-C4-C5-O6 72°; C4-C5-O6-N7 -178°; C5-O6-N7-O8 -2°	2.31

O=[N+]([O-])CCO[N+](=O)[O-]:

conformer	shape	energy above the lowest (kJ/mol)
1	O1-N2-C4-C5 -134°; N2-C4-C5-O6 63°; C4-C5-O6-N7 78°; C5-O6-N7-O8 -179°	0.00
2	O1-N2-C4-C5 -145°; N2-C4-C5-O6 69°; C4-C5-O6-N7 -178°; C5-O6-N7-O8 178°	1.11
3	O1-N2-C4-C5 89°; N2-C4-C5-O6 -172°; C4-C5-O6-N7 -80°; C5-O6-N7-O8 0°	6.37
4	O1-N2-C4-C5 -94°; N2-C4-C5-O6 74°; C4-C5-O6-N7 -92°; C5-O6-N7-O8 176°	6.52
5	O1-N2-C4-C5 -90°; N2-C4-C5-O6 180°; C4-C5-O6-N7 -180°; C5-O6-N7-O8 0°	7.32

O=[N+]([O-])OCCB(O)O:

conformer	shape	energy above the lowest (kJ/mol)
1	O1-N2-O4-C5 0°; N2-O4-C5-C6 -180°; O4-C5-C6-B7 180°; C5-C6-B7-O8 0°; C6-B7-O8-H14 180°	0.00
2	O1-N2-O4-C5 179°; N2-O4-C5-C6 -79°; O4-C5-C6-B7 83°; C5-C6-B7-O8 -117°; C6-B7-O8-H14 4°	7.74
3	O1-N2-O4-C5 -178°; N2-O4-C5-C6 176°; O4-C5-C6-B7 -63°; C5-C6-B7-O8 -31°; C6-B7-O8-H14 180°	10.73
4	O1-N2-O4-C5 -3°; N2-O4-C5-C6 -80°; O4-C5-C6-B7 74°; C5-C6-B7-O8 -104°; C6-B7-O8-H14 178°	13.78
5	O1-N2-O4-C5 -6°; N2-O4-C5-C6 -78°; O4-C5-C6-B7 -176°; C5-C6-B7-O8 -13°; C6-B7-O8-H14 -1°	17.21

O=[N+]([O-])OCCC1CC1:

conformer	shape	energy above the lowest (kJ/mol)
1	O1-N2-O4-C5 0°; N2-O4-C5-C6 178°; O4-C5-C6-C7 -65°; C5-C6-C7-C8 -152°	0.00
2	O1-N2-O4-C5 0°; N2-O4-C5-C6 -179°; O4-C5-C6-C7 -180°; C5-C6-C7-C8 153°	0.77
3	O1-N2-O4-C5 -5°; N2-O4-C5-C6 -79°; O4-C5-C6-C7 -177°; C5-C6-C7-C8 -152°	0.97
4	O1-N2-O4-C5 -6°; N2-O4-C5-C6 -79°; O4-C5-C6-C7 -60°; C5-C6-C7-C8 -153°	1.45
5	O1-N2-O4-C5 176°; N2-O4-C5-C6 -79°; O4-C5-C6-C7 -178°; C5-C6-C7-C8 82°	1.49

O=[N+]([O-])OCCCF:

conformer	shape	energy above the lowest (kJ/mol)
1	O1-N2-O4-C5 -4°; N2-O4-C5-C6 -79°; O4-C5-C6-C7 -62°; C5-C6-C7-F8 -62°	0.00
2	O1-N2-O4-C5 -179°; N2-O4-C5-C6 178°; O4-C5-C6-C7 -65°; C5-C6-C7-F8 -61°	0.03
3	O1-N2-O4-C5 -176°; N2-O4-C5-C6 79°; O4-C5-C6-C7 178°; C5-C6-C7-F8 -61°	2.20
4	O1-N2-O4-C5 -1°; N2-O4-C5-C6 -180°; O4-C5-C6-C7 -179°; C5-C6-C7-F8 -62°	2.82
5	O1-N2-O4-C5 -180°; N2-O4-C5-C6 178°; O4-C5-C6-C7 64°; C5-C6-C7-F8 175°	4.38

O=[N+]([O-])OCCc1ccc(C(F)(F)F)cc1:

conformer	shape	energy above the lowest (kJ/mol)
1	O1-N2-O4-C5 -5°; N2-O4-C5-C6 -79°; O4-C5-C6-C7 -178°; C5-C6-C7-C8 -85°; C9-C10-C11-F12 -146°	0.00
2	O1-N2-O4-C5 -180°; N2-O4-C5-C6 177°; O4-C5-C6-C7 -67°; C5-C6-C7-C8 -89°; C9-C10-C11-F12 153°	0.79
3	O1-N2-O4-C5 0°; N2-O4-C5-C6 180°; O4-C5-C6-C7 -180°; C5-C6-C7-C8 90°; C9-C10-C11-F12 151°	1.06
4	O1-N2-O4-C5 175°; N2-O4-C5-C6 -78°; O4-C5-C6-C7 -59°; C5-C6-C7-C8 92°; C9-C10-C11-F12 -6°	1.44